Geometry (computed, gas phase, Å, at the energy minimum)

**O=CS/C(=N/OCCO)c1ncn[nH]1, C6H8N4O3S**

22
C6H8N4O3S
O -0.7940 2.0653 1.3341
N -1.1020 -1.2724 0.1458
C 0.5541 -0.3311 -1.4212
S 0.7242 -2.9539 -0.5460
H -0.0716 2.4250 1.8518
H 2.4764 0.8899 -3.5655
C 2.2531 -2.4660 0.2044
H -0.6234 0.2442 2.3247
N 0.3903 0.9939 -1.2568
C 1.7736 0.6883 -2.7772
C -2.3922 0.3520 1.1285
H -3.1323 1.0856 0.8165
N 1.4337 -0.5615 -2.3860
C -0.0511 -1.3694 -0.5867
N 1.1748 1.6661 -2.1123
H -1.8800 1.3346 2.9565
O 2.5043 -1.3719 0.6287
O -1.7547 -0.0587 -0.0753
H -0.1759 1.4698 -0.5655
H 2.9526 -3.3124 0.2482
H -2.8792 -0.4998 1.6024
C -1.3806 0.9824 2.0509

Rotational constants (GHz): 0.775, 0.538, 0.406

**O=CSc1ccn[nH]1, C4H4N2OS**

12
C4H4N2OS
C -1.4595 0.6696 -0.5363
N -0.1441 -0.9295 0.1970
H 0.6595 -1.4352 0.5298
H -1.8392 1.6172 -0.8721
S 1.1769 1.4932 -0.0961
C 2.5131 0.5293 0.4965
H -3.1738 -0.7688 -0.5953
H 3.4147 1.1540 0.5606
N -1.3409 -1.5178 0.0507
C -2.1395 -0.5526 -0.3936
C -0.1683 0.3794 -0.1418
O 2.5011 -0.6388 0.8008

Rotational constants (GHz): 3.980, 1.351, 1.008

**O=CSc1nc(NC(=O)N[C@H]2Nc3nn[nH]c3C[C@@H]2B(O)O)cs1, C10H12BN7O4S2**

36
C10H12BN7O4S2
S -4.3775 -2.4403 1.0055
N 1.3668 -1.5247 -2.7815
H -0.8772 1.3300 -0.7987
O 2.0436 4.0572 -0.6811
O 1.2742 -1.2592 2.9499
C 0.2550 -0.9849 2.3398
H -0.7338 -2.4676 3.2414
C -2.4760 -0.6697 -2.2117
H -0.6705 0.0709 0.8841
H 0.1674 2.3138 -1.7981
O 3.5314 2.2821 -0.2826
C -2.0809 -1.8051 1.8498
C 1.3619 0.7318 1.0512
N 0.6137 -0.4180 -2.7392
N 2.0654 -1.5690 -1.6724
H 3.5213 1.3375 -0.0527
H 1.8884 1.0534 1.9468
H 0.3672 2.6025 0.7856
H -0.0492 -0.2388 -3.4775
S -3.9772 -0.4798 -1.2682
C 0.9930 1.9414 0.1833
H 2.5430 -0.9499 0.8667
H -1.7262 -1.2962 -1.7075
N 0.1506 0.0485 1.4712
N 2.2837 -0.1424 0.3128
H 2.8548 4.4798 -0.9727
N -0.8936 -1.7479 2.5573
C 0.1710 1.5097 -1.0616
B 2.2722 2.7771 -0.2697
C -3.4298 -1.2725 0.1931
C -3.1429 -2.6117 2.1747
C 1.7387 -0.4869 -0.9302
C 0.8021 0.2690 -1.5868
O -2.3187 -0.1389 -3.2757
H -3.2495 -3.2687 3.0201
N -2.2625 -1.0325 0.7347

Rotational constants (GHz): 0.309, 0.156, 0.130

**O=Cc1[nH]ccc1CN[C@]12CCCN[C@H]1CC2, C13H19N3O**

36
C13H19N3O
N -0.5823 0.9153 -1.0293
N -3.0052 -1.7489 1.7176
H -3.0793 -2.3255 2.5374
C -3.2172 -0.9133 -0.3237
O -1.5414 -0.8083 3.9035
C 0.5626 0.1876 -0.5104
H 0.6339 1.5340 1.1815
C 0.4722 -1.3034 -0.0551
H 3.8472 0.6605 -0.4506
C -1.6950 1.1813 -0.1170
H 2.7615 2.6558 0.5564
H -2.4176 1.7867 -0.6653
C -3.5782 -1.9555 0.5069
C 3.2368 1.3222 -1.0715
H 0.9108 -0.5954 -2.4937
C -1.5543 -0.1658 2.8671
H 1.9478 0.3862 1.1248
H -4.2029 -2.8111 0.3220
H 1.9241 -2.4949 -1.3313
H 1.6328 2.7317 -0.7980
H 2.6653 -1.4177 -0.1370
C 1.8071 -1.5588 -0.7917
H 3.9198 2.0192 -1.5556
C 2.2343 2.0548 -0.1871
H -0.3595 -1.8122 -0.5428
H -1.0002 0.7810 2.7809
H -0.9391 0.4198 -1.8376
H 0.4373 -1.5040 1.0142
C -2.2786 -0.5869 1.6911
N 2.6038 0.5192 -2.1162
H -1.3367 1.8021 0.7025
C 1.5184 -0.3019 -1.6332
C -2.3870 -0.0400 0.4190
H -3.5201 -0.7957 -1.3509
H 2.2483 1.1420 -2.8297
C 1.3306 1.0397 0.5030

Rotational constants (GHz): 0.898, 0.299, 0.278

**O=Cc1[nH]ccc1CN[C@]12CCCN[C@@H]1CC2, C13H19N3O**

36
C13H19N3O
H 1.7508 -0.3532 2.1163
H -2.1344 0.8739 -3.1007
C -0.1742 0.0322 -3.2932
H 0.0867 0.8127 -4.0237
H -2.0064 0.2766 0.6077
C -1.0127 0.1832 1.0678
H 1.7485 -0.6519 -3.0943
H -2.3319 -3.4996 3.7368
H -0.5067 -0.8444 -3.8478
C 0.0335 -1.5419 2.6826
H 0.1633 -3.1527 4.0050
C -2.1828 -1.7435 2.3602
C 0.2897 1.2213 -0.7395
C 1.3586 0.8661 -1.7675
C 1.3850 2.0722 -0.0437
H 3.3776 1.5360 -1.0260
C -1.3363 0.5525 -2.4301
C 1.4407 -1.2044 2.7353
N 1.0036 -0.3368 -2.4858
C -1.7725 -2.7257 3.2425
C 2.4335 1.1103 -0.6953
C -0.9505 1.7003 -1.4762
H 1.3491 2.1195 1.0423
H -3.1897 -1.5908 2.0108
O 2.2353 -1.8269 3.4218
H -0.7053 2.5992 -2.0464
H -0.0480 -0.7749 -0.4692
H 1.4198 1.7236 -2.4572
H 1.4573 3.0776 -0.4579
N 0.0684 0.0503 0.1066
N -0.4374 -2.5917 3.4261
H -1.7362 -0.2774 -1.8436
H -0.8480 1.1078 1.6291
C -1.0444 -0.9874 2.0008
H 2.6044 0.2397 -0.0704
H -1.7884 1.9485 -0.8230

Rotational constants (GHz): 0.813, 0.296, 0.253

**O=Cc1[nH]cnc1[C@H](CO)B(O)O, C6H9BN2O4**

22
C6H9BN2O4
C 1.6542 0.7584 0.1952
O -2.7815 -0.3475 1.2653
H -1.6991 -0.7582 -1.6646
H -2.9518 -1.1491 0.7518
B -1.4973 0.0500 1.0931
H 1.8540 1.8732 -2.8208
H 3.1074 2.0657 -0.5972
H -2.5581 -2.8574 -1.1104
N 0.5378 0.5834 -1.7513
O -2.1231 -2.3681 -0.4106
H 1.5820 0.0956 2.2553
H -0.4591 -2.0124 -1.6062
C 1.5790 1.3824 -1.9036
H -1.6976 1.4665 2.3897
C 0.5699 0.1840 -0.4402
C -1.1855 -1.4607 -1.0084
C -0.4852 -0.7149 0.1219
N 2.2802 1.5192 -0.7653
O 3.1430 1.3323 1.9030
O -1.0248 1.1120 1.8037
C 2.1521 0.7167 1.5509
H 0.0034 -1.4712 0.7486

Rotational constants (GHz): 1.220, 0.561, 0.445